Calculated conformers (gas phase, atoms numbered as in the SMILES, hydrogens last, ±0.1 kcal/mol)

N#C[C@@](N)(CCCO)Cc1ccccc1

| conformer | shape | energy above the lowest (kcal/mol) |
| --- | --- | --- |
| 1 | C2-C3-N4-H16 55°; C2-C3-C5-C6 -60°; C3-C5-C6-C7 -179°; C5-C6-C7-O8 -61°; C6-C7-O8-H24 -180° | 0.00 |
| 2 | C2-C3-N4-H16 -60°; C2-C3-C5-C6 -156°; C3-C5-C6-C7 -57°; C5-C6-C7-O8 79°; C6-C7-O8-H24 -14°; hydrogen bond O8-H···N4 1.93 Å | 0.10 |
| 3 | C2-C3-N4-H16 -180°; C2-C3-C5-C6 -50°; C3-C5-C6-C7 -73°; C5-C6-C7-O8 81°; C6-C7-O8-H24 -60°; hydrogen bond O8-H···N4 1.92 Å | 0.37 |
| 4 | C2-C3-N4-H16 -62°; C2-C3-C5-C6 178°; C3-C5-C6-C7 173°; C5-C6-C7-O8 62°; C6-C7-O8-H24 -178° | 0.69 |
| 5 | C2-C3-N4-H16 58°; C2-C3-C5-C6 59°; C3-C5-C6-C7 -175°; C5-C6-C7-O8 180°; C6-C7-O8-H24 63° | 1.02 |

N#C[C@@](N)(CCCl)C(F)(F)F

| conformer | shape | energy above the lowest (kcal/mol) |
| --- | --- | --- |
| 1 | C2-C3-N4-H12 -49°; C2-C3-C5-C6 -45°; C3-C5-C6-Cl7 -70°; C2-C3-C8-F9 67° | 0.00 |
| 2 | C2-C3-N4-H12 -177°; C2-C3-C5-C6 -58°; C3-C5-C6-Cl7 -179°; C2-C3-C8-F9 180° | 0.07 |
| 3 | C2-C3-N4-H12 -56°; C2-C3-C5-C6 -62°; C3-C5-C6-Cl7 177°; C2-C3-C8-F9 -54° | 1.26 |
| 4 | C2-C3-N4-H12 178°; C2-C3-C5-C6 57°; C3-C5-C6-Cl7 -172°; C2-C3-C8-F9 -55° | 1.41 |
| 5 | C2-C3-N4-H12 -61°; C2-C3-C5-C6 -89°; C3-C5-C6-Cl7 59°; C2-C3-C8-F9 62° | 1.61 |

N#C[C@@](N)(CCCl)C(N)=O

| conformer | shape | energy above the lowest (kcal/mol) |
| --- | --- | --- |
| 1 | C2-C3-N4-H11 -45°; C2-C3-C5-C6 57°; C3-C5-C6-Cl7 -178°; C2-C3-C8-N9 146°; C3-C8-N9-H17 -5° | 0.00 |
| 2 | C2-C3-N4-H11 167°; C2-C3-C5-C6 -50°; C3-C5-C6-Cl7 -70°; C2-C3-C8-N9 95°; C3-C8-N9-H17 -175° | 0.72 |
| 3 | C2-C3-N4-H11 74°; C2-C3-C5-C6 176°; C3-C5-C6-Cl7 175°; C2-C3-C8-N9 134°; C3-C8-N9-H17 176° | 1.02 |
| 4 | C2-C3-N4-H11 52°; C2-C3-C5-C6 48°; C3-C5-C6-Cl7 -175°; C2-C3-C8-N9 88°; C3-C8-N9-H17 3° | 1.75 |
| 5 | C2-C3-N4-H11 43°; C2-C3-C5-C6 -57°; C3-C5-C6-Cl7 -177°; C2-C3-C8-N9 99°; C3-C8-N9-H17 -3° | 2.06 |

N#C[C@@](N)(CCCl)[N+](=O)[O-]

| conformer | shape | energy above the lowest (kcal/mol) |
| --- | --- | --- |
| 1 | C2-C3-N4-H11 -174°; C2-C3-C5-C6 -61°; C3-C5-C6-Cl7 -179°; C2-C3-N8-O9 -44° | 0.00 |
| 2 | C2-C3-N4-H11 176°; C2-C3-C5-C6 163°; C3-C5-C6-Cl7 71°; C2-C3-N8-O9 127° | 0.25 |
| 3 | C2-C3-N4-H11 173°; C2-C3-C5-C6 -70°; C3-C5-C6-Cl7 -87°; C2-C3-N8-O9 132° | 1.19 |
| 4 | C2-C3-N4-H11 -174°; C2-C3-C5-C6 60°; C3-C5-C6-Cl7 86°; C2-C3-N8-O9 160° | 1.78 |
| 5 | C2-C3-N4-H11 76°; C2-C3-C5-C6 -49°; C3-C5-C6-Cl7 -69°; C2-C3-N8-O9 67° | 2.42 |

N#C[C@@](N)(CCCl)c1ccco1

| conformer | shape | energy above the lowest (kcal/mol) |
| --- | --- | --- |
| 1 | C2-C3-N4-H13 -180°; C2-C3-C5-C6 62°; C3-C5-C6-Cl7 180°; C2-C3-C8-C9 3° | 0.00 |
| 2 | C2-C3-N4-H13 -178°; C2-C3-C5-C6 58°; C3-C5-C6-Cl7 80°; C2-C3-C8-C9 -1° | 0.74 |
| 3 | C2-C3-N4-H13 -67°; C2-C3-C5-C6 -175°; C3-C5-C6-Cl7 -178°; C2-C3-C8-C9 -101° | 0.86 |
| 4 | C2-C3-N4-H13 -60°; C2-C3-C5-C6 -59°; C3-C5-C6-Cl7 178°; C2-C3-C8-C9 136° | 0.92 |
| 5 | C2-C3-N4-H13 176°; C2-C3-C5-C6 163°; C3-C5-C6-Cl7 70°; C2-C3-C8-C9 124° | 1.58 |

N#C[C@@](N)(CCF)C(F)F

| conformer | shape | energy above the lowest (kcal/mol) |
| --- | --- | --- |
| 1 | C2-C3-N4-H11 -51°; C2-C3-C5-C6 -52°; C3-C5-C6-F7 -63°; C2-C3-C8-F9 -56° | 0.00 |
| 2 | C2-C3-N4-H11 -62°; C2-C3-C5-C6 49°; C3-C5-C6-F7 65°; C2-C3-C8-F9 -174° | 2.02 |
| 3 | C2-C3-N4-H11 64°; C2-C3-C5-C6 178°; C3-C5-C6-F7 173°; C2-C3-C8-F9 -60° | 3.10 |
| 4 | C2-C3-N4-H11 -63°; C2-C3-C5-C6 60°; C3-C5-C6-F7 -176°; C2-C3-C8-F9 67° | 3.58 |
| 5 | C2-C3-N4-H11 178°; C2-C3-C5-C6 -60°; C3-C5-C6-F7 180°; C2-C3-C8-F9 -57° | 3.63 |